## Calculated electron affinities of radicals (gas phase, 298.15 K, ±0.5 kcal/mol)

{"radical": "CCC1=CC=C(N(C)C)[N]1", "anion": "CCc1ccc(N(C)C)[n-]1", "electron_affinity_kcal_per_mol": 33.6}
{"radical": "[CH2]C(=O)Oc1ccc(CC)[nH]1", "anion": "[CH2-]C(=O)Oc1ccc(CC)[nH]1", "electron_affinity_kcal_per_mol": 53.3}
{"radical": "CCC1=CC=C(OC(C)=O)[N]1", "anion": "CCc1ccc(OC(C)=O)[n-]1", "electron_affinity_kcal_per_mol": 54.3}
{"radical": "CCC1=CC=C(OC)[N]1", "anion": "CCc1ccc(OC)[n-]1", "electron_affinity_kcal_per_mol": 38.2}
{"radical": "CN(C)C1=CC=C(Br)[N]1", "anion": "CN(C)c1ccc(Br)[n-]1", "electron_affinity_kcal_per_mol": 42.2}
{"radical": "CN(C)C1=CC=C(C=O)[N]1", "anion": "CN(C)c1ccc(C=O)[n-]1", "electron_affinity_kcal_per_mol": 50.6}
{"radical": "CN(C)c1ccc([NH])[nH]1", "anion": "CN(C)c1ccc([NH-])[nH]1", "electron_affinity_kcal_per_mol": 17.3}
{"radical": "CN(C)C1=CC=C(N)[N]1", "anion": "CN(C)c1ccc(N)[n-]1", "electron_affinity_kcal_per_mol": 25.3}
{"radical": "CN(C)c1ccc([O])[nH]1", "anion": "CN(C)c1ccc([O-])[nH]1", "electron_affinity_kcal_per_mol": 25.9}
{"radical": "CN(C)C1=CC=C(O)[N]1", "anion": "CN(C)c1ccc(O)[n-]1", "electron_affinity_kcal_per_mol": 29.5}
{"radical": "[CH2]S(=O)(=O)c1ccc(N(C)C)[nH]1", "anion": "[CH2-]S(=O)(=O)c1ccc(N(C)C)[nH]1", "electron_affinity_kcal_per_mol": 50.7}
{"radical": "CN(C)C1=CC=C(S(C)(=O)=O)[N]1", "anion": "CN(C)c1ccc(S(C)(=O)=O)[n-]1", "electron_affinity_kcal_per_mol": 55.7}
{"radical": "COC(=O)C1=CC=C(C(C)C)[N]1", "anion": "COC(=O)c1ccc(C(C)C)[n-]1", "electron_affinity_kcal_per_mol": 62.7}
{"radical": "COC(=O)C1=CC=C(C(F)(F)F)[N]1", "anion": "COC(=O)c1ccc(C(F)(F)F)[n-]1", "electron_affinity_kcal_per_mol": 80.7}
{"radical": "COC(=O)C1=CC=C(C)[N]1", "anion": "COC(=O)c1ccc(C)[n-]1", "electron_affinity_kcal_per_mol": 60.7}
{"radical": "COC(=O)C1=CC=C(C2CC2)[N]1", "anion": "COC(=O)c1ccc(C2CC2)[n-]1", "electron_affinity_kcal_per_mol": 59.2}